Calculated positions (Å), relaxed molecules. Atoms in the order of the SMILES, hydrogens last

C#CCC1=C[C@H]1c1ccc(OC)cc1

26
C#CCC1=C[C@H]1c1ccc(OC)cc1
C -2.931 -4.337 -1.241
C -1.877 -3.761 -1.316
C -0.605 -3.045 -1.410
C -0.762 -1.658 -1.904
C -1.490 -0.675 -2.325
C -0.033 -0.355 -2.084
C 0.396 0.446 -0.902
C -0.345 0.477 0.275
C 0.065 1.224 1.378
C 1.245 1.958 1.309
O 1.739 2.723 2.322
C 0.999 2.739 3.525
C 2.002 1.937 0.137
C 1.578 1.190 -0.948
H -3.857 -4.851 -1.173
H 0.078 -3.585 -2.068
H -0.124 -3.013 -0.430
H -2.448 -0.267 -2.587
H 0.622 -0.242 -2.946
H -1.267 -0.088 0.338
H -0.539 1.222 2.272
H -0.006 3.134 3.367
H 1.541 3.392 4.203
H 0.930 1.740 3.960
H 2.915 2.515 0.101
H 2.175 1.181 -1.852

N#Cc1ccc(CC(=N)OCC2CCC2)cc1

33
N#Cc1ccc(CC(=N)OCC2CCC2)cc1
N -6.692 -0.727 3.767
C -5.712 -0.815 3.157
C -4.499 -0.926 2.400
C -4.552 -1.053 1.011
C -3.374 -1.162 0.287
C -2.135 -1.148 0.928
C -0.863 -1.234 0.140
C -0.278 0.116 -0.214
N -0.746 1.271 0.015
O 0.889 -0.060 -0.854
C 1.571 1.137 -1.256
C 2.861 0.717 -1.898
C 3.957 0.089 -1.008
C 5.004 0.890 -1.813
C 3.866 1.830 -2.269
C -2.097 -1.018 2.317
C -3.267 -0.909 3.055
H -5.510 -1.069 0.511
H -3.416 -1.262 -0.789
H -0.102 -1.785 0.694
H -1.023 -1.777 -0.792
H -1.631 1.200 0.507
H 1.749 1.756 -0.375
H 0.933 1.702 -1.937
H 2.660 0.079 -2.760
H 4.038 -0.994 -0.991
H 3.874 0.458 0.015
H 5.394 0.308 -2.646
H 5.836 1.329 -1.268
H 3.766 2.683 -1.597
H 3.873 2.187 -3.296
H -1.142 -1.002 2.824
H -3.233 -0.812 4.131

C#C/C=C\c1ccc(C)cc1

21
C#C/C=C\c1ccc(C)cc1
C 3.877 -0.611 -1.465
C 3.295 -1.086 -0.518
C 2.692 -1.696 0.616
C 1.445 -1.502 1.090
C 0.366 -0.642 0.609
C 0.461 0.209 -0.497
C -0.621 0.991 -0.880
C -1.828 0.959 -0.184
C -2.989 1.820 -0.590
C -1.924 0.110 0.920
C -0.848 -0.673 1.308
H 4.372 -0.181 -2.300
H 3.324 -2.395 1.147
H 1.191 -2.078 1.973
H 1.379 0.260 -1.062
H -0.524 1.641 -1.740
H -3.901 1.230 -0.676
H -2.804 2.303 -1.547
H -3.171 2.599 0.151
H -2.849 0.063 1.479
H -0.943 -1.324 2.167

CO/C(COC(F)(F)F)=N\CC1CCC1

29
CO/C(COC(F)(F)F)=N\CC1CCC1
C -1.653 2.694 -1.206
O -1.191 1.620 -0.388
C -0.126 0.887 -0.796
C 0.364 1.016 -2.207
O -0.672 0.521 -3.078
C -0.446 0.724 -4.381
F -0.386 2.029 -4.689
F 0.702 0.183 -4.795
F -1.437 0.185 -5.065
N 0.465 0.081 -0.021
C -0.018 -0.005 1.352
C 0.863 -0.929 2.155
C 0.418 -1.301 3.586
C 0.945 -2.729 3.327
C 0.858 -2.434 1.813
H -1.968 2.341 -2.184
H -2.502 3.113 -0.678
H -0.886 3.460 -1.311
H 1.254 0.404 -2.305
H 0.586 2.051 -2.468
H -0.054 0.990 1.807
H -1.045 -0.385 1.352
H 1.886 -0.551 2.160
H -0.671 -1.293 3.660
H 0.834 -0.738 4.419
H 0.368 -3.564 3.719
H 1.980 -2.831 3.650
H 1.645 -2.812 1.165
H -0.110 -2.729 1.406

OB(O)/C=C/C=C/c1ccc(Cl)cc1

24
OB(O)/C=C/C=C/c1ccc(Cl)cc1
O -2.550 -2.911 3.067
B -2.322 -3.478 1.841
O -2.751 -4.728 1.488
C -1.530 -2.663 0.787
C -1.064 -1.422 1.029
C -0.318 -0.631 0.075
C 0.132 0.607 0.353
C 0.889 1.484 -0.535
C 1.278 2.744 -0.071
C 1.999 3.623 -0.869
C 2.339 3.237 -2.156
Cl 3.236 4.319 -3.166
C 1.970 1.990 -2.649
C 1.250 1.125 -1.841
H -3.043 -3.454 3.683
H -3.233 -5.202 2.167
H -1.335 -3.101 -0.187
H -1.250 -0.970 1.998
H -0.132 -1.084 -0.892
H -0.082 1.012 1.337
H 1.010 3.041 0.935
H 2.294 4.594 -0.501
H 2.245 1.708 -3.655
H 0.967 0.160 -2.235

C=C([SiH3])CO/C=C/C1CCC1

27
C=C([SiH3])CO/C=C/C1CCC1
C 3.682 2.000 -1.204
C 2.536 2.186 -0.539
Si 2.115 3.833 0.233
C 1.567 1.055 -0.367
O 0.259 1.586 -0.528
C -0.765 0.718 -0.326
C -0.692 -0.580 -0.017
C -1.904 -1.416 0.180
C -2.028 -2.757 -0.589
C -2.704 -3.362 0.660
C -2.053 -2.234 1.488
H 3.922 1.050 -1.669
H 4.417 2.788 -1.296
H 1.040 4.525 -0.498
H 1.687 3.634 1.633
H 3.333 4.667 0.204
H 1.655 0.629 0.640
H 1.743 0.258 -1.095
H -1.715 1.219 -0.454
H 0.266 -1.072 0.104
H -2.806 -0.820 0.019
H -1.040 -3.191 -0.749
H -2.573 -2.754 -1.531
H -2.465 -4.389 0.922
H -3.786 -3.246 0.619
H -2.619 -1.788 2.304
H -1.072 -2.535 1.858

O=P(O)(O)O/C=C/CCl

15
O=P(O)(O)O/C=C/CCl
O -0.435 2.619 -0.404
P 0.000 1.631 -1.379
O 1.142 2.066 -2.368
O -1.107 1.098 -2.363
O 0.585 0.290 -0.776
C 0.060 -0.215 0.398
C 0.271 -1.481 0.735
C -0.259 -2.028 2.007
Cl 1.080 -2.485 3.116
H 1.802 2.618 -1.941
H -1.798 1.752 -2.502
H -0.486 0.500 1.000
H 0.847 -2.128 0.088
H -0.869 -1.301 2.535
H -0.833 -2.937 1.853

CC#C/C=C\P

13
CC#C/C=C\P
C 1.390 1.392 1.962
C 0.880 0.905 0.686
C 0.460 0.501 -0.374
C -0.030 0.023 -1.622
C -0.833 -1.048 -1.744
P -1.327 -2.136 -0.383
H 2.471 1.275 2.014
H 0.948 0.839 2.790
H 1.155 2.446 2.093
H 0.273 0.566 -2.508
H -1.136 -1.350 -2.739
H -1.571 -1.141 0.585
H -2.680 -2.273 -0.761